Distorted molecules, calculated positions (Å), relaxed positions (Å), forces (eV/Å, ±0.009) and work on the way back, half of force times distance (eV). Atoms in the order of the SMILES, hydrogens last

C=CC/C=C/[C@@H]1C[C@@H]1CCl

{"atoms": ["C", "C", "C", "C", "C", "C", "C", "C", "C", "Cl", "H", "H", "H", "H", "H", "H", "H", "H", "H", "H", "H", "H", "H"],
 "positions": [[-3.668, 0.202, -0.651], [-2.471, 0.749, -0.599], [-1.495, 0.574, -1.687], [-0.206, -0.189, -1.098], [0.834, 0.354, -0.757], [2.146, -0.383, -0.256], [1.997, -1.585, 0.284], [2.215, -0.359, 1.231], [1.284, 0.287, 2.052], [1.376, 2.1, 2.095], [-4.061, -0.504, -1.464], [-4.536, 0.258, 0.047], [-2.372, 1.154, 0.286], [-1.154, 1.566, -2.033], [-2.004, 0.07, -2.417], [-0.479, -1.179, -0.881], [1.088, 1.586, -1.153], [3.001, -0.221, -0.84], [1.063, -2.006, 0.606], [2.728, -2.371, 0.246], [3.337, -0.256, 1.514], [0.114, 0.152, 1.802], [1.323, -0.092, 3.067]],
 "relaxed_positions": [[-3.756, 0.195, -0.652], [-2.538, 0.728, -0.58], [-1.478, 0.571, -1.633], [-0.296, -0.185, -1.098], [0.9, 0.362, -0.877], [2.07, -0.322, -0.281], [1.941, -1.602, 0.493], [2.275, -0.324, 1.219], [1.236, 0.267, 2.109], [1.42, 2.051, 2.22], [-4.064, -0.384, -1.512], [-4.476, 0.329, 0.143], [-2.254, 1.303, 0.295], [-1.146, 1.555, -1.97], [-1.903, 0.05, -2.492], [-0.466, -1.228, -0.851], [1.048, 1.407, -1.132], [2.989, -0.207, -0.843], [0.948, -2.0, 0.641], [2.716, -2.344, 0.387], [3.293, -0.2, 1.561], [0.236, 0.088, 1.725], [1.31, -0.11, 3.125]],
 "forces": [[-3.469, -2.437, -1.412], [-1.751, -2.245, -3.027], [3.387, 1.45, 2.847], [-9.003, -1.37, -3.012], [9.996, 6.172, -0.348], [-3.536, 6.742, -3.027], [-1.331, -5.691, 4.862], [6.323, -1.218, -1.969], [-5.417, 0.533, 1.646], [0.412, -0.32, 0.048], [1.134, 1.231, 0.53], [1.419, 0.49, 0.147], [1.796, 2.887, 4.116], [-0.101, -0.462, -0.087], [-0.709, -1.432, -2.146], [0.145, -1.485, 0.279], [-0.93, -3.694, 1.506], [0.955, 0.674, -0.574], [-0.746, -0.145, -0.844], [0.511, 0.133, 0.04], [-2.179, -0.15, 0.089], [2.787, -0.098, 0.019], [0.308, 0.438, 0.32]],
 "work": [[0.162], [0.053], [0.103], [0.402], [0.375], [0.378], [0.594], [0.18], [0.172], [0.02], [0.059], [0.067], [0.34], [-0.001], [0.059], [0.042], [0.365], [0.0], [0.028], [0.002], [0.046], [0.172], [0.003]]}

Sum of the work: 3.622 eV. Energy above the relaxed shape: 3.740 eV

Nc1ccc(C[C@@H](Cl)C(F)(F)F)cc1

{"atoms": ["N", "C", "C", "C", "C", "C", "C", "Cl", "C", "F", "F", "F", "C", "C", "H", "H", "H", "H", "H", "H", "H", "H", "H"],
 "positions": [[1.662, -3.801, 0.759], [1.201, -2.508, 0.538], [1.081, -1.948, -0.781], [0.704, -0.754, -1.008], [0.487, 0.167, 0.08], [-0.008, 1.662, -0.124], [-1.315, 1.708, -0.488], [-2.578, 1.282, 0.817], [-1.845, 3.045, -1.047], [-1.118, 3.194, -2.232], [-3.155, 3.042, -1.396], [-1.575, 4.081, -0.151], [0.527, -0.216, 1.371], [0.879, -1.576, 1.659], [1.538, -4.299, 0.126], [1.499, -4.209, 1.694], [1.417, -2.598, -1.521], [0.63, -0.331, -1.994], [0.552, 1.984, -1.03], [-0.001, 2.338, 0.688], [-1.712, 1.021, -1.328], [0.235, 0.513, 2.208], [1.01, -2.064, 2.617]],
 "relaxed_positions": [[1.689, -3.738, 0.832], [1.232, -2.441, 0.596], [1.165, -1.936, -0.704], [0.772, -0.625, -0.927], [0.435, 0.221, 0.129], [-0.027, 1.625, -0.14], [-1.498, 1.682, -0.541], [-2.552, 1.261, 0.824], [-1.889, 3.053, -1.064], [-1.184, 3.32, -2.173], [-3.177, 3.122, -1.388], [-1.634, 4.022, -0.186], [0.506, -0.289, 1.422], [0.9, -1.598, 1.659], [1.551, -4.373, 0.065], [1.374, -4.138, 1.7], [1.434, -2.571, -1.538], [0.736, -0.252, -1.944], [0.553, 2.056, -0.958], [0.119, 2.257, 0.736], [-1.71, 0.97, -1.335], [0.246, 0.345, 2.259], [0.956, -1.971, 2.673]],
 "forces": [[2.036, 10.206, 13.304], [-0.977, 3.515, 2.222], [1.846, -6.137, 3.002], [-1.58, 7.123, 0.404], [-1.209, 2.083, -0.85], [4.992, -2.579, -1.112], [-9.225, -0.906, -3.436], [0.985, 0.095, -0.12], [0.988, 0.294, -0.13], [-1.083, 0.807, 1.597], [1.812, 0.326, 0.666], [-0.661, -1.349, -2.105], [0.211, -1.627, 2.741], [0.811, -1.937, -2.661], [-2.381, -10.471, -12.646], [0.137, 0.595, -1.194], [0.197, -0.892, -1.627], [0.032, -0.114, -0.39], [-0.048, 0.529, 0.822], [1.514, 0.455, 1.237], [1.225, 0.627, 1.24], [0.653, -1.305, -1.341], [-0.273, 0.661, 0.376]],
 "work": [[0.835], [0.167], [0.156], [0.422], [0.067], [0.009], [0.947], [0.011], [-0.019], [0.134], [-0.004], [0.096], [0.127], [0.03], [0.758], [0.009], [0.003], [-0.013], [0.049], [0.102], [-0.019], [0.079], [0.049]]}

Sum of the work: 3.994 eV. Energy above the relaxed shape: 3.620 eV

CCCC(=O)/C=C\OC

{"atoms": ["C", "C", "C", "C", "O", "C", "C", "O", "C", "H", "H", "H", "H", "H", "H", "H", "H", "H", "H", "H", "H"],
 "positions": [[-1.657, -2.403, 1.154], [-1.868, -1.315, 0.426], [-0.817, -0.56, -0.161], [-1.066, 0.683, -0.954], [-2.114, 0.888, -1.493], [-0.085, 1.709, -1.364], [1.093, 1.824, -0.721], [1.7, 1.008, 0.021], [3.071, 1.373, 0.537], [-2.49, -3.147, 1.293], [-0.69, -2.968, 0.552], [-1.428, -2.155, 2.06], [-2.228, -1.893, -0.752], [-2.877, -0.836, 0.456], [-0.636, 0.043, 0.866], [0.203, -0.842, -0.355], [-0.341, 2.536, -2.034], [1.789, 2.632, -0.987], [3.471, 0.414, 1.111], [3.051, 2.085, 1.092], [3.943, 1.351, -0.248]],
 "relaxed_positions": [[-1.6, -2.52, 1.09], [-1.946, -1.397, 0.123], [-0.783, -0.44, -0.059], [-1.084, 0.692, -1.014], [-2.163, 0.777, -1.576], [-0.06, 1.72, -1.277], [1.183, 1.814, -0.78], [1.735, 0.936, 0.078], [3.052, 1.278, 0.495], [-2.438, -3.203, 1.22], [-0.751, -3.1, 0.727], [-1.334, -2.126, 2.071], [-2.233, -1.805, -0.845], [-2.814, -0.844, 0.482], [-0.476, -0.005, 0.896], [0.106, -0.963, -0.424], [-0.367, 2.495, -1.964], [1.821, 2.642, -1.072], [3.384, 0.479, 1.149], [3.05, 2.221, 1.041], [3.72, 1.349, -0.362]],
 "forces": [[2.402, -9.064, -1.394], [-6.859, 1.393, -11.222], [2.912, 5.783, 4.424], [0.206, 0.145, -2.307], [-3.314, -0.288, -0.336], [1.457, -0.479, 2.091], [0.508, 3.955, -3.672], [3.504, -3.33, 3.928], [1.634, -11.95, -7.047], [0.701, 0.809, -0.698], [-2.469, 0.935, 2.36], [2.198, 1.0, 5.798], [0.189, 1.064, 2.388], [1.186, 0.508, 0.741], [1.003, -0.326, -1.385], [0.042, -1.318, -0.073], [-0.329, -0.71, 0.385], [-0.726, 0.406, -0.262], [-1.53, 1.938, -0.731], [-0.443, 8.713, 6.293], [-2.271, 0.819, 0.72]],
 "work": [[0.643], [1.911], [0.622], [0.068], [0.111], [0.107], [0.111], [0.293], [0.7], [0.021], [0.22], [0.15], [-0.065], [0.045], [0.067], [0.08], [0.032], [0.002], [0.116], [0.432], [0.211]]}

Sum of the work: 5.878 eV. Energy above the relaxed shape: 6.057 eV

CCC/C=C\S

{"atoms": ["C", "C", "C", "C", "C", "S", "H", "H", "H", "H", "H", "H", "H", "H", "H", "H"],
 "positions": [[1.61, 0.71, -0.487], [0.602, 0.085, -1.542], [-0.632, -0.1, -0.882], [-0.871, -1.073, 0.262], [-1.071, -0.737, 1.522], [-1.297, 0.954, 2.341], [1.703, 0.134, 0.43], [1.345, 1.689, -0.093], [2.512, 0.811, -1.129], [0.542, 0.812, -2.325], [0.892, -0.981, -1.809], [-1.123, 0.929, -0.504], [-1.577, -0.324, -1.58], [-0.55, -1.987, -0.025], [-1.021, -1.604, 2.278], [-1.428, 0.559, 3.436]],
 "relaxed_positions": [[1.661, 0.681, -0.515], [0.627, 0.099, -1.468], [-0.761, -0.015, -0.833], [-0.794, -0.999, 0.294], [-1.013, -0.71, 1.579], [-1.311, 0.923, 2.168], [1.742, 0.077, 0.389], [1.382, 1.69, -0.211], [2.644, 0.727, -0.98], [0.557, 0.722, -2.361], [0.948, -0.891, -1.802], [-1.081, 0.97, -0.483], [-1.48, -0.325, -1.595], [-0.605, -2.036, 0.045], [-1.01, -1.485, 2.331], [-1.506, 0.575, 3.441]],
 "forces": [[0.409, -0.457, -1.714], [2.901, -0.845, 1.704], [-9.005, 2.37, 1.34], [1.337, 4.055, -0.91], [-0.126, -0.705, 3.211], [1.019, 0.668, -7.885], [0.462, -0.562, -0.356], [-0.463, 0.212, -0.638], [0.092, -0.048, 1.301], [-0.099, -0.242, -0.876], [0.552, 1.539, -0.416], [1.489, -1.634, -0.508], [2.115, -0.009, 0.602], [0.419, -3.377, -0.156], [-0.355, 1.656, -0.991], [-0.749, -2.62, 6.29]],
 "work": [[0.041], [0.093], [0.714], [0.187], [0.078], [0.665], [0.032], [0.029], [0.105], [0.026], [0.083], [-0.008], [0.098], [0.066], [0.07], [0.024]]}

Sum of the work: 2.305 eV. Energy above the relaxed shape: 2.268 eV

C=C/C=N/OC(=O)Cc1ccc(F)cc1

{"atoms": ["C", "C", "C", "N", "O", "C", "O", "C", "C", "C", "C", "C", "F", "C", "C", "H", "H", "H", "H", "H", "H", "H", "H", "H", "H"],
 "positions": [[3.016, 1.774, -2.939], [1.816, 1.253, -2.487], [1.082, 1.943, -1.438], [0.001, 1.443, -1.033], [-0.603, 2.227, -0.047], [-1.691, 1.729, 0.526], [-2.206, 2.396, 1.366], [-2.191, 0.297, 0.14], [-1.272, -0.719, 0.796], [-1.187, -0.816, 2.198], [-0.358, -1.747, 2.784], [0.343, -2.662, 2.005], [1.03, -3.611, 2.577], [0.201, -2.613, 0.6], [-0.523, -1.663, 0.047], [3.556, 1.305, -3.688], [3.4, 2.662, -2.531], [1.432, 0.356, -2.913], [1.463, 2.822, -1.005], [-3.216, 0.239, 0.528], [-2.101, 0.219, -0.913], [-1.731, -0.063, 2.768], [-0.281, -1.809, 3.897], [0.776, -3.356, 0.025], [-0.594, -1.602, -1.067]],
 "relaxed_positions": [[2.995, 1.762, -2.938], [1.837, 1.269, -2.488], [1.082, 1.928, -1.441], [-0.021, 1.411, -1.05], [-0.575, 2.226, -0.042], [-1.702, 1.71, 0.54], [-2.238, 2.379, 1.376], [-2.151, 0.328, 0.134], [-1.281, -0.726, 0.781], [-1.183, -0.792, 2.171], [-0.394, -1.757, 2.785], [0.292, -2.654, 1.985], [1.057, -3.592, 2.57], [0.218, -2.619, 0.606], [-0.573, -1.644, 0.009], [3.552, 1.264, -3.716], [3.408, 2.675, -2.531], [1.418, 0.356, -2.89], [1.455, 2.847, -0.995], [-3.177, 0.241, 0.486], [-2.126, 0.219, -0.945], [-1.723, -0.079, 2.779], [-0.307, -1.821, 3.859], [0.77, -3.339, 0.021], [-0.634, -1.591, -1.069]],
 "forces": [[-3.173, -1.0, 1.474], [2.35, 1.582, -0.48], [0.509, -0.701, -0.701], [-1.584, -1.242, 0.001], [1.61, 0.927, -0.599], [-1.297, -1.921, 0.13], [-0.521, 0.45, 0.621], [1.112, 1.235, 1.291], [0.136, -0.853, 0.492], [-0.29, 1.125, -1.309], [0.546, -0.821, 1.642], [-1.875, 1.571, -1.091], [0.939, -0.956, 0.48], [2.96, -3.011, 2.132], [-2.62, 3.026, -2.672], [0.866, -0.822, -1.244], [0.404, 0.976, 0.473], [-0.353, -0.433, -0.067], [0.545, 1.19, 0.423], [0.336, -0.057, -0.32], [-0.338, -0.301, -0.978], [0.134, -0.398, 0.171], [-0.014, 0.029, -1.115], [-0.456, 0.47, 0.176], [0.074, -0.065, 1.068]],
 "work": [[0.04], [0.038], [0.006], [0.037], [0.021], [0.026], [0.008], [0.038], [-0.001], [0.031], [-0.005], [0.065], [0.002], [0.041], [0.145], [0.033], [0.008], [0.002], [0.015], [0.013], [0.02], [0.005], [0.021], [0.005], [-0.003]]}

Sum of the work: 0.608 eV. Energy above the relaxed shape: 0.600 eV